## Vibrations, computed (gas phase, harmonic)

### C[C@H]1Oc2ccccc2[C@@H](/C=C(/C[C@@H](O)NO)c2cnco2)O1, C16H18N2O5

Frequencies (harmonic, cm-1): 18, 32, 43, 53, 58, 80, 91, 111, 138, 163, 168, 203, 218, 224, 244, 267, 279, 305, 316, 333, 345, 406, 422, 434, 454, 477, 494, 535, 540, 547, 576, 609, 617, 643, 653, 663, 700, 731, 744, 769, 792, 841, 845, 856, 864, 876, 899, 912, 935, 947, 958, 964, 966, 994, 994, 1050, 1063, 1070, 1094, 1110, 1116, 1129, 1131, 1138, 1154, 1157, 1166, 1171, 1188, 1220, 1239, 1248, 1266, 1272, 1284, 1303, 1317, 1332, 1339, 1340, 1347, 1361, 1388, 1393, 1400, 1416, 1438, 1453, 1485, 1491, 1496, 1498, 1510, 1527, 1544, 1618, 1631, 1659, 1703, 2979, 3003, 3040, 3064, 3068, 3126, 3154, 3155, 3165, 3172, 3189, 3203, 3212, 3273, 3283, 3466, 3816, 3841
Zero-point energy: 8.977 eV
Entropy at 298.15 K (vibrations below 60 cm^-1 counted as 60): 621.5 J/(mol K)
Rotational constants (GHz): 0.376, 0.158, 0.146

### C[C@H]1Oc2nnsc2[C@H]1N, C5H7N3OS

Frequencies (harmonic, cm-1): 78, 129, 210, 233, 239, 281, 301, 394, 444, 518, 530, 567, 641, 666, 714, 772, 795, 844, 891, 911, 1019, 1062, 1098, 1154, 1178, 1213, 1220, 1258, 1276, 1344, 1378, 1418, 1425, 1452, 1488, 1500, 1538, 1663, 3048, 3061, 3103, 3141, 3154, 3499, 3588
Zero-point energy: 3.499 eV
Entropy at 298.15 K (vibrations below 60 cm^-1 counted as 60): 386.1 J/(mol K)
Rotational constants (GHz): 2.456, 0.948, 0.738

### C[C@H]1S[C@H]([C@H](O)c2ccc(NN)[nH]2)CC[C@H]1NC(=O)c1ncc[nH]1, C15H22N6O2S

Frequencies (harmonic, cm-1): 16, 22, 24, 34, 50, 64, 79, 89, 109, 115, 139, 153, 191, 200, 208, 221, 241, 246, 266, 297, 311, 321, 330, 348, 356, 382, 420, 434, 464, 502, 505, 544, 562, 604, 624, 628, 637, 644, 671, 680, 686, 700, 714, 750, 752, 759, 775, 796, 797, 816, 830, 843, 878, 904, 913, 934, 971, 974, 974, 1000, 1008, 1013, 1020, 1032, 1050, 1075, 1093, 1108, 1113, 1120, 1126, 1129, 1146, 1177, 1208, 1212, 1222, 1230, 1248, 1260, 1269, 1282, 1301, 1302, 1323, 1338, 1349, 1362, 1365, 1381, 1383, 1406, 1410, 1415, 1423, 1424, 1453, 1482, 1488, 1496, 1498, 1500, 1505, 1540, 1548, 1572, 1601, 1635, 1682, 1722, 3027, 3038, 3041, 3048, 3057, 3062, 3085, 3096, 3102, 3116, 3126, 3240, 3255, 3262, 3289, 3460, 3528, 3567, 3592, 3654, 3662, 3826
Zero-point energy: 10.394 eV
Entropy at 298.15 K (vibrations below 60 cm^-1 counted as 60): 672.0 J/(mol K)
Rotational constants (GHz): 0.399, 0.100, 0.093

### C[C@H]1S[C@H]([C@@H](O)c2ccc(NN)[nH]2)CC[C@H]1NC(=O)c1ncc[nH]1, C15H22N6O2S

Frequencies (harmonic, cm-1): 38, 44, 52, 67, 73, 82, 98, 106, 119, 142, 148, 170, 186, 192, 210, 227, 230, 238, 259, 286, 301, 311, 342, 353, 378, 389, 418, 436, 452, 491, 502, 540, 581, 615, 616, 641, 657, 664, 667, 674, 688, 721, 727, 756, 773, 783, 794, 798, 820, 840, 851, 863, 898, 908, 930, 941, 964, 971, 988, 1002, 1012, 1024, 1028, 1039, 1053, 1078, 1098, 1107, 1122, 1130, 1141, 1148, 1162, 1178, 1200, 1220, 1235, 1247, 1256, 1270, 1272, 1292, 1306, 1312, 1319, 1321, 1336, 1353, 1363, 1374, 1389, 1406, 1412, 1414, 1418, 1435, 1477, 1482, 1490, 1498, 1500, 1502, 1504, 1523, 1549, 1552, 1595, 1638, 1689, 1738, 3026, 3039, 3040, 3043, 3051, 3062, 3067, 3087, 3106, 3117, 3127, 3243, 3247, 3260, 3289, 3434, 3510, 3516, 3542, 3573, 3650, 3781
Zero-point energy: 10.417 eV
Entropy at 298.15 K (vibrations below 60 cm^-1 counted as 60): 656.8 J/(mol K)
Rotational constants (GHz): 0.253, 0.227, 0.149

### C[C@H]1S[C@H](C[C@H](O)F)CN1/C=N/O, C7H13FN2O2S

Frequencies (harmonic, cm-1): 41, 43, 52, 101, 117, 146, 163, 187, 253, 274, 301, 317, 331, 350, 363, 385, 436, 463, 482, 508, 581, 594, 671, 713, 752, 853, 879, 922, 960, 971, 1002, 1027, 1029, 1053, 1080, 1106, 1130, 1158, 1188, 1203, 1231, 1245, 1264, 1282, 1297, 1336, 1345, 1367, 1384, 1398, 1400, 1413, 1468, 1471, 1491, 1493, 1495, 1512, 1695, 3012, 3036, 3048, 3060, 3072, 3103, 3110, 3116, 3118, 3131, 3138, 3842, 3858
Zero-point energy: 5.729 eV
Entropy at 298.15 K (vibrations below 60 cm^-1 counted as 60): 496.3 J/(mol K)
Rotational constants (GHz): 1.148, 0.362, 0.302

### C[C@H]1S[C@H](C[C@H](O)F)CN1/C=N\O, C7H13FN2O2S

Frequencies (harmonic, cm-1): 31, 42, 53, 80, 107, 131, 197, 229, 252, 263, 316, 340, 361, 375, 392, 462, 470, 484, 497, 560, 581, 617, 693, 709, 740, 864, 887, 900, 908, 930, 998, 1007, 1027, 1058, 1081, 1108, 1119, 1156, 1179, 1190, 1218, 1241, 1268, 1286, 1326, 1338, 1357, 1363, 1388, 1399, 1412, 1414, 1435, 1468, 1491, 1493, 1494, 1511, 1718, 3043, 3048, 3067, 3074, 3090, 3097, 3114, 3125, 3136, 3178, 3188, 3842, 3849
Zero-point energy: 5.757 eV
Entropy at 298.15 K (vibrations below 60 cm^-1 counted as 60): 491.3 J/(mol K)
Rotational constants (GHz): 0.882, 0.504, 0.368